Conformers, calculated (gas phase, atoms numbered as in the SMILES, hydrogens last, machine-learned potential, ±0.4 kJ/mol)

CCC/N=C(/Cc1ccc(N)cc1)OC

conformer,shape,relative energy (kJ/mol)
1,C1-C2-C3-N4 64°; C2-C3-N4-C5 -178°; N4-C5-C6-C7 105°; C5-C6-C7-C8 139°; C9-C10-N11-H27 27°,0.00
2,C1-C2-C3-N4 178°; C2-C3-N4-C5 86°; N4-C5-C6-C7 106°; C5-C6-C7-C8 140°; C9-C10-N11-H27 156°,0.82
3,C1-C2-C3-N4 -179°; C2-C3-N4-C5 180°; N4-C5-C6-C7 105°; C5-C6-C7-C8 -42°; C9-C10-N11-H27 -156°,0.98
4,C1-C2-C3-N4 63°; C2-C3-N4-C5 86°; N4-C5-C6-C7 106°; C5-C6-C7-C8 140°; C9-C10-N11-H27 156°,1.71
5,C1-C2-C3-N4 -177°; C2-C3-N4-C5 -86°; N4-C5-C6-C7 105°; C5-C6-C7-C8 138°; C9-C10-N11-H27 28°,2.23

CCC/N=C(\Cc1ccc(N)cc1)OC

conformer,shape,relative energy (kJ/mol)
1,C1-C2-C3-N4 179°; C2-C3-N4-C5 104°; N4-C5-C6-C7 -71°; C5-C6-C7-C8 -54°; C9-C10-N11-H27 157°,0.00
2,C1-C2-C3-N4 61°; C2-C3-N4-C5 108°; N4-C5-C6-C7 -72°; C5-C6-C7-C8 -51°; C9-C10-N11-H27 -27°,2.53
3,C1-C2-C3-N4 -64°; C2-C3-N4-C5 167°; N4-C5-C6-C7 73°; C5-C6-C7-C8 54°; C9-C10-N11-H27 156°,3.68
4,C1-C2-C3-N4 -179°; C2-C3-N4-C5 -172°; N4-C5-C6-C7 -76°; C5-C6-C7-C8 127°; C9-C10-N11-H27 156°,4.57

BrC/C=N/CCc1ccccc1

conformer,shape,relative energy (kJ/mol)
1,Br1-C2-C3-N4 119°; C3-N4-C5-C6 111°; N4-C5-C6-C7 -68°; C5-C6-C7-C8 92°,0.00
2,Br1-C2-C3-N4 -122°; C3-N4-C5-C6 108°; N4-C5-C6-C7 -66°; C5-C6-C7-C8 -83°,0.44
3,Br1-C2-C3-N4 -122°; C3-N4-C5-C6 105°; N4-C5-C6-C7 -65°; C5-C6-C7-C8 98°,0.49

O=C(N[C@@H]1C[C@@H](CCO)[C@@H]2C[C@@H]21)c1ocnc1Cl

conformer,shape,relative energy (kJ/mol)
1,O1-C2-N3-C4 4°; C2-N3-C4-C5 -158°; C5-C6-C7-C8 57°; C6-C7-C8-O9 -77°; C7-C8-O9-H28 178°,0.00
2,O1-C2-N3-C4 -2°; C2-N3-C4-C5 -78°; C5-C6-C7-C8 -74°; C6-C7-C8-O9 -177°; C7-C8-O9-H28 -67°,0.08
3,O1-C2-N3-C4 -2°; C2-N3-C4-C5 -79°; C5-C6-C7-C8 49°; C6-C7-C8-O9 67°; C7-C8-O9-H28 175°,1.16
4,O1-C2-N3-C4 -2°; C2-N3-C4-C5 -79°; C5-C6-C7-C8 -174°; C6-C7-C8-O9 179°; C7-C8-O9-H28 180°,1.49
5,O1-C2-N3-C4 -3°; C2-N3-C4-C5 -77°; C5-C6-C7-C8 56°; C6-C7-C8-O9 180°; C7-C8-O9-H28 -60°,1.64

O=C(N[C@@H]1C[C@@H](CCO)[C@H]2C[C@H]21)c1ocnc1Cl

conformer,shape,relative energy (kJ/mol)
1,O1-C2-N3-C4 -3°; C2-N3-C4-C5 -80°; C5-C6-C7-C8 -180°; C6-C7-C8-O9 58°; C7-C8-O9-H28 65°,0.00
2,O1-C2-N3-C4 -2°; C2-N3-C4-C5 -78°; C5-C6-C7-C8 -176°; C6-C7-C8-O9 177°; C7-C8-O9-H28 61°,2.44
3,O1-C2-N3-C4 -2°; C2-N3-C4-C5 -81°; C5-C6-C7-C8 -64°; C6-C7-C8-O9 -176°; C7-C8-O9-H28 -63°,3.02
4,O1-C2-N3-C4 -5°; C2-N3-C4-C5 -81°; C5-C6-C7-C8 -63°; C6-C7-C8-O9 -60°; C7-C8-O9-H28 -67°,3.36
5,O1-C2-N3-C4 -2°; C2-N3-C4-C5 -79°; C5-C6-C7-C8 -62°; C6-C7-C8-O9 -177°; C7-C8-O9-H28 -178°,3.86

CC#C/C=C/C=C\C(F)(F)F

conformer,shape,relative energy (kJ/mol)
1,C4-C5-C6-C7 -180°; C6-C7-C8-F9 122°,0.00
2,C4-C5-C6-C7 39°; C6-C7-C8-F9 159°,16.69